Computed geometry and vibrations (gas phase, Å, at the energy minimum)

**CC#C/C=C(/C)Cl, C6H7Cl**

14
CC#C/C=C(/C)Cl C6H7Cl
C -0.1006 0.7181 0.4693
H -0.7736 -2.5532 -2.4823
C -0.7722 -0.3990 -0.0912
Cl 1.5099 -1.3259 -1.1220
C 1.1330 2.8289 1.5326
C 0.4491 1.6786 0.9547
C -0.1905 -1.3687 -0.8108
H -1.9621 -2.4877 -1.1673
H 0.7613 3.7560 1.0999
H 2.2033 2.7697 1.3453
H -0.4931 -3.4688 -1.0076
H -1.8397 -0.4799 0.0707
H 0.9761 2.8697 2.6090
C -0.9006 -2.5379 -1.4004

Harmonic vibrations (cm^-1): 4, 74, 96, 200, 234, 269, 326, 366, 410, 509, 519, 662, 820, 832, 1019, 1054, 1056, 1066, 1148, 1212, 1318, 1418, 1421, 1479, 1490, 1491, 1496, 1683, 2303, 3043, 3048, 3113, 3121, 3126, 3136, 3171
Zero-point energy: 68.2 kcal/mol
Entropy at 298.15 K (vibrations below 60 cm^-1 counted as 60): 385.9 J/(mol K)
Rotational constants (GHz): 4.562, 1.067, 0.874

**CO/C(Cc1ccc([N+](=O)[O-])cc1)=N\CO, C10H12N2O4**

28
CO/C(Cc1ccc([N+](=O)[O-])cc1)=N\CO C10H12N2O4
H -2.0136 1.0683 -1.7734
H 0.9670 -1.2997 3.3151
O 1.0613 -3.3068 3.2775
C 1.7921 0.3876 -1.7377
H -1.4000 1.9366 2.6814
C -0.7950 -1.0052 1.4081
C -0.4258 -0.0782 -0.8937
H -2.5970 1.0479 1.7250
C -1.3385 -0.8734 0.0130
C 1.2389 1.3323 -2.5881
C -0.1210 1.5925 -2.6191
H -0.5233 -2.0994 3.8385
N -0.2436 -2.0843 1.7768
C -1.5335 1.2397 1.8613
O -0.8455 0.0558 2.2535
H -0.5076 2.3359 -3.2979
H 0.5939 -4.0072 2.8171
H 1.3582 -1.0618 -0.2205
H 2.8564 0.2149 -1.7500
O 3.3180 1.8328 -3.4455
O 1.6094 2.9149 -4.2213
C 0.9494 -0.3173 -0.8903
C -0.9485 0.8783 -1.7632
H -2.3320 -0.4261 0.0169
C 0.2994 -2.1379 3.1167
H -1.4321 -1.8890 -0.3665
H -1.1103 1.6644 0.9529
N 2.1234 2.0841 -3.4869

Harmonic vibrations (cm^-1): 18, 33, 49, 55, 68, 108, 120, 150, 188, 205, 221, 254, 274, 306, 359, 394, 409, 418, 482, 502, 528, 591, 636, 657, 692, 738, 760, 824, 833, 856, 872, 881, 944, 987, 1006, 1033, 1037, 1070, 1104, 1122, 1134, 1143, 1176, 1180, 1200, 1218, 1224, 1248, 1301, 1316, 1341, 1360, 1366, 1387, 1440, 1450, 1477, 1488, 1514, 1515, 1517, 1535, 1587, 1649, 1656, 1737, 3003, 3044, 3071, 3082, 3122, 3125, 3164, 3182, 3192, 3235, 3235, 3839
Zero-point energy: 137.6 kcal/mol
Entropy at 298.15 K (vibrations below 60 cm^-1 counted as 60): 532.7 J/(mol K)
Rotational constants (GHz): 1.084, 0.233, 0.209

**CC(=O)/C=N\OC(=O)C[Si](C)(C)C, C8H15NO3Si**

28
CC(=O)/C=N\OC(=O)C[Si](C)(C)C C8H15NO3Si
N 1.7514 -0.2767 0.6540
H 0.5641 -1.9506 -0.4285
H -1.0165 1.2019 0.7339
H -0.1777 -1.8426 -2.0507
C 0.0073 -1.3190 -1.1134
C -2.7423 -0.1573 -1.6901
H -2.4798 -3.2575 -0.5746
Si -1.6924 -0.9194 -0.3556
H 1.9283 2.8621 0.3476
H -0.8703 -0.1526 1.8558
H -3.7109 0.1528 -1.2956
C -2.4149 -2.5318 0.2370
H -1.8076 -2.9676 1.0311
O 3.9975 1.7939 2.4262
H 3.3245 2.2850 -0.5196
O 1.5923 0.4806 -0.5058
C 2.9922 2.6549 0.4484
H -2.9201 -0.8634 -2.5021
H 3.5376 3.5520 0.7233
C 2.5042 0.2987 1.5127
H 2.6641 -0.2804 2.4135
H -2.4586 0.5264 1.4871
C 3.2266 1.6190 1.5047
C -1.4855 0.2729 1.0631
H -3.4217 -2.3824 0.6300
H -2.2502 0.7185 -2.1152
O 0.6210 0.5577 -2.4634
C 0.7373 -0.0750 -1.4537

Harmonic vibrations (cm^-1): 16, 21, 25, 61, 111, 116, 138, 151, 155, 165, 178, 188, 213, 222, 228, 258, 299, 327, 358, 491, 504, 544, 588, 615, 652, 678, 682, 704, 706, 725, 735, 787, 808, 835, 873, 877, 888, 901, 913, 984, 1040, 1052, 1112, 1158, 1248, 1274, 1291, 1294, 1300, 1330, 1407, 1447, 1456, 1459, 1460, 1463, 1469, 1471, 1477, 1478, 1655, 1740, 1822, 3028, 3029, 3029, 3059, 3081, 3107, 3112, 3113, 3115, 3117, 3120, 3134, 3161, 3170, 3186
Zero-point energy: 138.9 kcal/mol
Entropy at 298.15 K (vibrations below 60 cm^-1 counted as 60): 550.8 J/(mol K)
Rotational constants (GHz): 1.281, 0.352, 0.318